Calculated conformers of CC(=O)c1ccc([Si](C)(C)C)s1 (isolated molecules, atoms numbered as in the SMILES, hydrogens last, machine-learned potential, ±0.004 eV)

conformer: shape | energy above the lowest (eV)
- 1: C1-C2-C4-C5 0°; C6-C7-Si8-C9 -120° | 0.000
- 2: C1-C2-C4-C5 -180°; C6-C7-Si8-C9 0° | 0.023
- 3: C1-C2-C4-C5 180°; C6-C7-Si8-C9 -58° | 0.034